## Bond dissociation enthalpy by substituent (calculated, isolated molecules, 298.15 K, from a machine-learned potential, ±0.03 eV)

substituent: molecule | product | bond dissociation enthalpy (eV)
bromo: O=C1CC(Br)CCN1Cc1ccccc1 | O=C1[CH]C(Br)CCN1Cc1ccccc1 + [H] | 4.020
carbamoyl: NC(=O)C1CCN(Cc2ccccc2)C(=O)C1 | NC(=O)C1[CH]C(=O)N(Cc2ccccc2)CC1 + [H] | 4.045
tert-butyl: CC(C)(C)C1CCN(Cc2ccccc2)C(=O)C1 | CC(C)(C)C1[CH]C(=O)N(Cc2ccccc2)CC1 + [H] | 4.050
acetyl: CC(=O)C1CCN(Cc2ccccc2)C(=O)C1 | CC(=O)C1[CH]C(=O)N(Cc2ccccc2)CC1 + [H] | 4.065
ethyl: CCC1CCN(Cc2ccccc2)C(=O)C1 | CCC1[CH]C(=O)N(Cc2ccccc2)CC1 + [H] | 4.077
hydroxymethyl: O=C1CC(CO)CCN1Cc1ccccc1 | O=C1[CH]C(CO)CCN1Cc1ccccc1 + [H] | 4.081
aminomethyl: NCC1CCN(Cc2ccccc2)C(=O)C1 | NCC1[CH]C(=O)N(Cc2ccccc2)CC1 + [H] | 4.083
formyl: O=CC1CCN(Cc2ccccc2)C(=O)C1 | O=CC1[CH]C(=O)N(Cc2ccccc2)CC1 + [H] | 4.088
chloro: O=C1CC(Cl)CCN1Cc1ccccc1 | O=C1[CH]C(Cl)CCN1Cc1ccccc1 + [H] | 4.089
dimethylamino: CN(C)C1CCN(Cc2ccccc2)C(=O)C1 | CN(C)C1[CH]C(=O)N(Cc2ccccc2)CC1 + [H] | 4.090
methylsulfonyl: CS(=O)(=O)C1CCN(Cc2ccccc2)C(=O)C1 | CS(=O)(=O)C1[CH]C(=O)N(Cc2ccccc2)CC1 + [H] | 4.108
amino: NC1CCN(Cc2ccccc2)C(=O)C1 | NC1[CH]C(=O)N(Cc2ccccc2)CC1 + [H] | 4.114
carboxy: O=C(O)C1CCN(Cc2ccccc2)C(=O)C1 | O=C(O)C1[CH]C(=O)N(Cc2ccccc2)CC1 + [H] | 4.117
trifluoromethyl: O=C1CC(C(F)(F)F)CCN1Cc1ccccc1 | O=C1[CH]C(C(F)(F)F)CCN1Cc1ccccc1 + [H] | 4.132
hydroxy: O=C1CC(O)CCN1Cc1ccccc1 | O=C1[CH]C(O)CCN1Cc1ccccc1 + [H] | 4.142
acetamido: CC(=O)NC1CCN(Cc2ccccc2)C(=O)C1 | CC(=O)NC1[CH]C(=O)N(Cc2ccccc2)CC1 + [H] | 4.146
cyano: N#CC1CCN(Cc2ccccc2)C(=O)C1 | N#CC1[CH]C(=O)N(Cc2ccccc2)CC1 + [H] | 4.163
nitro: O=C1CC([N+](=O)[O-])CCN1Cc1ccccc1 | O=C1[CH]C([N+](=O)[O-])CCN1Cc1ccccc1 + [H] | 4.175
acetoxy: CC(=O)OC1CCN(Cc2ccccc2)C(=O)C1 | CC(=O)OC1[CH]C(=O)N(Cc2ccccc2)CC1 + [H] | 4.175
fluoro: O=C1CC(F)CCN1Cc1ccccc1 | O=C1[CH]C(F)CCN1Cc1ccccc1 + [H] | 4.176

carbamoyl: CNS(=O)(=O)c1cccc(C(N)=O)c1 | CNS(=O)(=O)c1[c]c(C(N)=O)ccc1 + [H] | 4.883
dimethylamino: CNS(=O)(=O)c1cccc(N(C)C)c1 | CNS(=O)(=O)c1[c]c(N(C)C)ccc1 + [H] | 4.895
acetyl: CNS(=O)(=O)c1cccc(C(C)=O)c1 | CNS(=O)(=O)c1[c]c(C(C)=O)ccc1 + [H] | 4.918
acetamido: CNS(=O)(=O)c1cccc(NC(C)=O)c1 | CNS(=O)(=O)c1[c]c(NC(C)=O)ccc1 + [H] | 4.920
cyclopropyl: CNS(=O)(=O)c1cccc(C2CC2)c1 | CNS(=O)(=O)c1[c]c(C2CC2)ccc1 + [H] | 4.928
methylthio: CNS(=O)(=O)c1cccc(SC)c1 | CNS(=O)(=O)c1[c]c(SC)ccc1 + [H] | 4.929
phenyl: CNS(=O)(=O)c1cccc(-c2ccccc2)c1 | CNS(=O)(=O)c1[c]c(-c2ccccc2)ccc1 + [H] | 4.939
methyl: CNS(=O)(=O)c1cccc(C)c1 | CNS(=O)(=O)c1[c]c(C)ccc1 + [H] | 4.945
hydroxymethyl: CNS(=O)(=O)c1cccc(CO)c1 | CNS(=O)(=O)c1[c]c(CO)ccc1 + [H] | 4.947
aminomethyl: CNS(=O)(=O)c1cccc(CN)c1 | CNS(=O)(=O)c1[c]c(CN)ccc1 + [H] | 4.948
H: CNS(=O)(=O)c1ccccc1 | CNS(=O)(=O)c1[c]cccc1 + [H] | 4.957
mercapto: CNS(=O)(=O)c1cccc(S)c1 | CNS(=O)(=O)c1[c]c(S)ccc1 + [H] | 4.960
formyl: CNS(=O)(=O)c1cccc(C=O)c1 | CNS(=O)(=O)c1[c]c(C=O)ccc1 + [H] | 4.969
acetoxy: CNS(=O)(=O)c1cccc(OC(C)=O)c1 | CNS(=O)(=O)c1[c]c(OC(C)=O)ccc1 + [H] | 4.980
methoxycarbonyl: CNS(=O)(=O)c1cccc(C(=O)OC)c1 | CNS(=O)(=O)c1[c]c(C(=O)OC)ccc1 + [H] | 4.991
carboxy: CNS(=O)(=O)c1cccc(C(=O)O)c1 | CNS(=O)(=O)c1[c]c(C(=O)O)ccc1 + [H] | 4.995
methylsulfonyl: CNS(=O)(=O)c1cccc(S(C)(=O)=O)c1 | CNS(=O)(=O)c1[c]c(S(C)(=O)=O)ccc1 + [H] | 4.995
cyano: CNS(=O)(=O)c1cccc(C#N)c1 | CNS(=O)(=O)c1[c]c(C#N)ccc1 + [H] | 4.999
bromo: CNS(=O)(=O)c1cccc(Br)c1 | CNS(=O)(=O)c1[c]c(Br)ccc1 + [H] | 5.005
ethynyl: C#Cc1cccc(S(=O)(=O)NC)c1 | C#Cc1[c]c(S(=O)(=O)NC)ccc1 + [H] | 5.006

carbamoyl: COCCc1cccc(C(N)=O)c1 | COCCc1cc[c]c(C(N)=O)c1 + [H] | 4.822
tert-butyl: COCCc1cccc(C(C)(C)C)c1 | COCCc1cc[c]c(C(C)(C)C)c1 + [H] | 4.837
isopropyl: COCCc1cccc(C(C)C)c1 | COCCc1cc[c]c(C(C)C)c1 + [H] | 4.868
methylthio: COCCc1cccc(SC)c1 | COCCc1cc[c]c(SC)c1 + [H] | 4.883
aminomethyl: COCCc1cccc(CN)c1 | COCCc1cc[c]c(CN)c1 + [H] | 4.887
methoxy: COCCc1cccc(OC)c1 | COCCc1cc[c]c(OC)c1 + [H] | 4.891
phenyl: COCCc1cccc(-c2ccccc2)c1 | COCCc1cc[c]c(-c2ccccc2)c1 + [H] | 4.892
benzyl: COCCc1cccc(Cc2ccccc2)c1 | COCCc1cc[c]c(Cc2ccccc2)c1 + [H] | 4.894
acetamido: COCCc1cccc(NC(C)=O)c1 | COCCc1cc[c]c(NC(C)=O)c1 + [H] | 4.908
amino: COCCc1cccc(N)c1 | COCCc1cc[c]c(N)c1 + [H] | 4.919
hydroxymethyl: COCCc1cccc(CO)c1 | COCCc1cc[c]c(CO)c1 + [H] | 4.921
formyl: COCCc1cccc(C=O)c1 | COCCc1cc[c]c(C=O)c1 + [H] | 4.923
hydroxy: COCCc1cccc(O)c1 | COCCc1cc[c]c(O)c1 + [H] | 4.924
methoxycarbonyl: COCCc1cccc(C(=O)OC)c1 | COCCc1cc[c]c(C(=O)OC)c1 + [H] | 4.934
ethynyl: C#Cc1cccc(CCOC)c1 | C#Cc1[c]ccc(CCOC)c1 + [H] | 4.951
methylsulfonyl: COCCc1cccc(S(C)(=O)=O)c1 | COCCc1cc[c]c(S(C)(=O)=O)c1 + [H] | 4.967
cyano: COCCc1cccc(C#N)c1 | COCCc1cc[c]c(C#N)c1 + [H] | 4.970
chloro: COCCc1cccc(Cl)c1 | COCCc1cc[c]c(Cl)c1 + [H] | 4.972
acetoxy: COCCc1cccc(OC(C)=O)c1 | COCCc1cc[c]c(OC(C)=O)c1 + [H] | 4.984
nitro: COCCc1cccc([N+](=O)[O-])c1 | COCCc1cc[c]c([N+](=O)[O-])c1 + [H] | 5.015